**Calculated enthalpies of homolysis (isolated molecules, 298.15 K, some bonds left out, from a machine-learned potential, ±0.5 kcal/mol)**

N#CCc1ccncn1

| bond | radicals formed | enthalpy of homolysis (kcal/mol) |
| --- | --- | --- |
| C-C | [C]#N + [CH2]c1ccncn1 | 109.5 |
| C-C | [CH2]C#N + [c]1ccncn1 | 91.6 |
| C-H | N#C[CH]c1ccncn1 + hydrogen atom ([H]) | 86.0 |
| C-H | N#CCc1[c]cncn1 + hydrogen atom ([H]) | 115.3 |
| C-H | N#CCc1c[c]ncn1 + hydrogen atom ([H]) | 107.4 |
| C-H | N#CCc1ccn[c]n1 + hydrogen atom ([H]) | 109.2 |

NC(Br)C(=O)OCC(=O)O

| bond | radicals formed | enthalpy of homolysis (kcal/mol) |
| --- | --- | --- |
| C-N | amino radical ([NH2]) + O=C(O)COC(=O)[CH]Br | 85.1 |
| C-Br | N[CH]C(=O)OCC(=O)O + bromine atom ([Br]) | 52.7 |
| C-C | N[CH]Br + O=[C]OCC(=O)O | 90.0 |
| C-O | NC(Br)[C]=O + [O]CC(=O)O | 102.1 |
| C-O | NC(Br)C([O])=O + [CH2]C(=O)O | 85.7 |
| C-C | [CH2]OC(=O)C(N)Br + O=[C]O | 89.7 |
| C-O | NC(Br)C(=O)OC[C]=O + hydroxyl radical ([OH]) | 109.7 |
| N-H | [NH]C(Br)C(=O)OCC(=O)O + hydrogen atom ([H]) | 104.6 |
| C-H | N[C](Br)C(=O)OCC(=O)O + hydrogen atom ([H]) | 87.0 |
| C-H | NC(Br)C(=O)O[CH]C(=O)O + hydrogen atom ([H]) | 93.8 |
| O-H | NC(Br)C(=O)OCC([O])=O + hydrogen atom ([H]) | 111.8 |

O=C1C=CC(=O)C(C(F)(F)F)=C1

| bond | radicals formed | enthalpy of homolysis (kcal/mol) |
| --- | --- | --- |
| C-C | O=C1[C]=CC(=O)C=C1 + F[C](F)F | 106.3 |
| C-F | O=C1C=CC(=O)C([C](F)F)=C1 + fluorine atom ([F]) | 110.5 |
| C-H | O=C1[C]=CC(=O)C(C(F)(F)F)=C1 + hydrogen atom ([H]) | 113.6 |
| C-H | O=C1C=[C]C(=O)C(C(F)(F)F)=C1 + hydrogen atom ([H]) | 113.6 |
| C-H | O=C1[C]=C(C(F)(F)F)C(=O)C=C1 + hydrogen atom ([H]) | 114.5 |

COc1ccncc1C(N)=O

| bond | radicals formed | enthalpy of homolysis (kcal/mol) |
| --- | --- | --- |
| C-O | methyl radical ([CH3]) + NC(=O)c1cnccc1[O] | 69.4 |
| C-O | methoxy radical (C[O]) + NC(=O)c1[c]ccnc1 | 102.1 |
| C-C | COc1[c]cncc1 + N[C]=O | 100.8 |
| C-N | COc1ccncc1[C]=O + amino radical ([NH2]) | 99.9 |
| C-H | [CH2]Oc1ccncc1C(N)=O + hydrogen atom ([H]) | 99.1 |
| C-H | COc1[c]cncc1C(N)=O + hydrogen atom ([H]) | 112.6 |
| C-H | COc1c[c]ncc1C(N)=O + hydrogen atom ([H]) | 107.5 |
| C-H | COc1ccn[c]c1C(N)=O + hydrogen atom ([H]) | 109.9 |
| N-H | COc1ccncc1C([NH])=O + hydrogen atom ([H]) | 114.0 |

CCc1cc(Cc2ccccc2)cc(C=O)n1

| bond | radicals formed | enthalpy of homolysis (kcal/mol) |
| --- | --- | --- |
| C-C | methyl radical ([CH3]) + [CH2]c1cc(Cc2ccccc2)cc(C=O)n1 | 79.3 |
| C-C | ethyl radical ([CH2]C) + O=Cc1cc(Cc2ccccc2)c[c]n1 | 100.0 |
| C-C | CCc1c[c]cc(C=O)n1 + benzyl radical ([CH2]c1ccccc1) | 91.2 |
| C-C | [CH2]c1cc(C=O)nc(CC)c1 + phenyl radical ([c]1ccccc1) | 91.9 |
| C-C | CCc1cc(Cc2ccccc2)c[c]n1 + formyl radical ([CH]=O) | 94.0 |
| C-H | [CH2]Cc1cc(Cc2ccccc2)cc(C=O)n1 + hydrogen atom ([H]) | 102.3 |
| C-H | C[CH]c1cc(Cc2ccccc2)cc(C=O)n1 + hydrogen atom ([H]) | 88.0 |
| C-H | CCc1[c]c(Cc2ccccc2)cc(C=O)n1 + hydrogen atom ([H]) | 113.4 |
| C-H | CCc1cc([CH]c2ccccc2)cc(C=O)n1 + hydrogen atom ([H]) | 83.5 |
| C-H | CCc1cc(Cc2[c]cccc2)cc(C=O)n1 + hydrogen atom ([H]) | 112.6 |
| C-H | CCc1cc(Cc2c[c]ccc2)cc(C=O)n1 + hydrogen atom ([H]) | 112.7 |
| C-H | CCc1cc(Cc2cc[c]cc2)cc(C=O)n1 + hydrogen atom ([H]) | 113.0 |
| C-H | CCc1cc(Cc2ccccc2)[c]c(C=O)n1 + hydrogen atom ([H]) | 115.3 |
| C-H | CCc1cc(Cc2ccccc2)cc([C]=O)n1 + hydrogen atom ([H]) | 93.3 |

CN1CCOC(C(F)(F)F)C1

| bond | radicals formed | enthalpy of homolysis (kcal/mol) |
| --- | --- | --- |
| C-N | methyl radical ([CH3]) + FC(F)(F)C1C[N]CCO1 | 81.2 |
| C-C | CN1C[CH]OCC1 + F[C](F)F | 96.1 |
| C-F | CN1CCOC([C](F)F)C1 + fluorine atom ([F]) | 127.4 |
| C-H | [CH2]N1CCOC(C(F)(F)F)C1 + hydrogen atom ([H]) | 93.8 |
| C-H | CN1[CH]COC(C(F)(F)F)C1 + hydrogen atom ([H]) | 93.5 |
| C-H | CN1C[CH]OC(C(F)(F)F)C1 + hydrogen atom ([H]) | 97.9 |
| C-H | CN1CCO[C](C(F)(F)F)C1 + hydrogen atom ([H]) | 96.5 |

CC1CC(Cc2ccccc2)C(=O)O1

| bond | radicals formed | enthalpy of homolysis (kcal/mol) |
| --- | --- | --- |
| C-C | methyl radical ([CH3]) + O=C1O[CH]CC1Cc1ccccc1 | 90.4 |
| C-C | CC1C[CH]C(=O)O1 + benzyl radical ([CH2]c1ccccc1) | 74.0 |
| C-C | [CH2]C1CC(C)OC1=O + phenyl radical ([c]1ccccc1) | 104.2 |
| C-H | [CH2]C1CC(Cc2ccccc2)C(=O)O1 + hydrogen atom ([H]) | 103.1 |
| C-H | C[C]1CC(Cc2ccccc2)C(=O)O1 + hydrogen atom ([H]) | 96.1 |
| C-H | CC1[CH]C(Cc2ccccc2)C(=O)O1 + hydrogen atom ([H]) | 99.2 |
| C-H | CC1C[C](Cc2ccccc2)C(=O)O1 + hydrogen atom ([H]) | 91.6 |
| C-H | CC1CC([CH]c2ccccc2)C(=O)O1 + hydrogen atom ([H]) | 89.5 |
| C-H | CC1CC(Cc2[c]cccc2)C(=O)O1 + hydrogen atom ([H]) | 112.9 |
| C-H | CC1CC(Cc2c[c]ccc2)C(=O)O1 + hydrogen atom ([H]) | 112.6 |
| C-H | CC1CC(Cc2cc[c]cc2)C(=O)O1 + hydrogen atom ([H]) | 112.9 |

CCCNC(=O)NCCO

| bond | radicals formed | enthalpy of homolysis (kcal/mol) |
| --- | --- | --- |
| C-C | methyl radical ([CH3]) + [CH2]CNC(=O)NCCO | 90.3 |
| C-C | ethyl radical ([CH2]C) + [CH2]NC(=O)NCCO | 82.9 |
| C-N | [CH2]CC + [NH]C(=O)NCCO | 91.6 |
| C-N | CCC[NH] + O=[C]NCCO | 94.8 |
| C-N | CCCN[C]=O + [NH]CCO | 94.0 |
| C-N | CCCNC([NH])=O + [CH2]CO | 92.6 |
| C-C | [CH2]NC(=O)NCCC + [CH2]O | 82.4 |
| C-O | [CH2]CNC(=O)NCCC + hydroxyl radical ([OH]) | 97.1 |
| C-H | [CH2]CCNC(=O)NCCO + hydrogen atom ([H]) | 101.3 |
| C-H | C[CH]CNC(=O)NCCO + hydrogen atom ([H]) | 99.2 |
| C-H | CC[CH]NC(=O)NCCO + hydrogen atom ([H]) | 93.3 |
| N-H | CCC[N]C(=O)NCCO + hydrogen atom ([H]) | 101.5 |
| N-H | CCCNC(=O)[N]CCO + hydrogen atom ([H]) | 101.1 |
| C-H | CCCNC(=O)N[CH]CO + hydrogen atom ([H]) | 94.3 |
| C-H | CCCNC(=O)NC[CH]O + hydrogen atom ([H]) | 92.0 |
| O-H | CCCNC(=O)NCC[O] + hydrogen atom ([H]) | 105.8 |